Computed isomers (isolated molecules, 298.15 K)

C8H14N2O2 (±0.01 eV)

| isomer | ΔH relative to the lowest isomer listed (eV) |
| --- | --- |
| C/N=C(/CCC(C)=O)NC(C)=O | 0.000 |
| C/N=C(\CCC(C)=O)NC(C)=O | 0.012 |

C12H20N2OS (±0.03 eV)

| isomer | ΔH relative to the lowest isomer listed (eV) |
| --- | --- |
| O=C(NC1CCC1)N[C@@]12CC[C@@H]1CCCS2 | 0.397 |
| C=C[C@@H]1S[C@H](NC)N[C@@H]2CC[C@@H](C(C)=O)[C@@H]12 | 0.674 |
| CCO[C@@H]1CCCC[C@H]1CNc1ccsn1 | 0.000 |
| CC(=O)NC1(S[C@@]23CC[C@@H]2CNC3)CCC1 | 1.027 |
| C[C@@]1(CN)OC[C@@H]2CCC[C@@H]2SC[C@@H]1C#N | 0.410 |

C14H14N2O (±0.012 eV)

| isomer | ΔH relative to the lowest isomer listed (eV) |
| --- | --- |
| N#Cc1ccc([C@@H]2NC(=O)[C@H]2C2CCC2)cc1 | 0.000 |
| N#Cc1ccc([C@@H]2NC(=O)[C@@H]2C2CCC2)cc1 | 0.012 |

C20H29NO3 (±0.015 eV)

| isomer | ΔH relative to the lowest isomer listed (eV) |
| --- | --- |
| CCO[C@@H]1N(C(=O)O)C[C@@H]2CCCCC[C@@]21[C@H](C)c1ccccc1 | 0.000 |
| CCO[C@@H]1N(C(=O)O)C[C@@H]2CCCCC[C@]21[C@H](C)c1ccccc1 | 0.407 |
| CCO[C@@H]1N(C(=O)O)C[C@@H]2CCCCC[C@]21[C@@H](C)c1ccccc1 | 0.275 |
| CCO[C@@H]1N(C(=O)O)C[C@@H]2CCCCC[C@@]21[C@@H](C)c1ccccc1 | 0.040 |

C11H8N4S (±0.011 eV)

| isomer | ΔH relative to the lowest isomer listed (eV) |
| --- | --- |
| C(=N/c1[nH]nc2ccccc12)/c1ccns1 | 0.229 |
| C(=N\c1[nH]nc2ccccc12)/c1ccns1 | 0.000 |

C12H9NO3 (±0.011 eV)

| isomer | ΔH relative to the lowest isomer listed (eV) |
| --- | --- |
| N#Cc1ccc(/C=C\C(=O)CC(=O)O)cc1 | 0.170 |
| N#Cc1ccc(/C=C/C(=O)CC(=O)O)cc1 | 0.000 |

C8H14O2S (±0.009 eV)

| isomer | ΔH relative to the lowest isomer listed (eV) |
| --- | --- |
| CC(C)(C)[C@@H]1COC(=O)[C@@H]1S | 0.109 |
| CC(C)(C)[C@@H]1COC(=O)[C@H]1S | 0.000 |

C8H8FNOS (±0.01 eV)

| isomer | ΔH relative to the lowest isomer listed (eV) |
| --- | --- |
| O/N=C(/S)Cc1ccc(F)cc1 | 0.154 |
| O/N=C(\S)Cc1ccc(F)cc1 | 0.000 |